Deprotonation enthalpies, calculated (isolated molecules, 298.15 K, machine-learned potential, ±0.5 kcal/mol)

Cc1cccc(C#N)c1S(C)(=O)=O

ion formed,atom,deprotonation enthalpy (kcal/mol)
[CH2-]S(=O)(=O)c1c(C)cccc1C#N,C,354.3

Nc1n[nH]c(Oc2cnc(CCC=O)cc2O)n1

ion formed,atom,deprotonation enthalpy (kcal/mol)
Nc1n[nH]c(Oc2cnc(CCC=O)cc2[O-])n1,O,324.1
Nc1n[n-]c(Oc2cnc(CCC=O)cc2O)n1,N,326.9
[NH-]c1n[nH]c(Oc2cnc(CCC=O)cc2O)n1,N,352.4
Nc1n[nH]c(Oc2cnc(C[CH-]C=O)cc2O)n1,C,353.0

CC(C)(C)CC(O)(C#N)CC(=O)O

ion formed,atom,deprotonation enthalpy (kcal/mol)
CC(C)(C)CC(O)(C#N)CC(=O)[O-],O,323.0
CC(C)(C)CC(O)(C#N)[CH-]C(=O)O,C,346.3

CC(=O)N(C(=O)CCO)C1(F)SCOC1(Cl)C=CC(F)F

ion formed,atom,deprotonation enthalpy (kcal/mol)
[CH2-]C(=O)N(C(=O)CCO)C1(F)SCOC1(Cl)C=CC(F)F,C,338.1
CC(=O)N(C(=O)[CH-]CO)C1(F)SCOC1(Cl)C=CC(F)F,C,340.7
CC(=O)N(C(=O)CC[O-])C1(F)SCOC1(Cl)C=CC(F)F,O,356.3

NC(=O)C1CCCCC1N

ion formed,atom,deprotonation enthalpy (kcal/mol)
[NH-]C(=O)C1CCCCC1N,N,356.8
NC(=O)[C-]1CCCCC1N,C,373.6

[N-]=[N+]=CC(=O)CCc1ccccc1

ion formed,atom,deprotonation enthalpy (kcal/mol)
[N-]=[N+]=CC(=O)[CH-]Cc1ccccc1,C,358.8

CP(C)COC=CCC#N

ion formed,atom,deprotonation enthalpy (kcal/mol)
CP(C)COC=C[CH-]C#N,C,356.5

O=C(OCCO)C(O)CO

ion formed,atom,deprotonation enthalpy (kcal/mol)
O=C(OCCO)C(O)C[O-],O,344.2
O=C(OCCO)C([O-])CO,O,350.4
O=C(OCCO)[C-](O)CO,C,353.9

ClCC1CN1

ion formed,atom,deprotonation enthalpy (kcal/mol)
ClCC1C[N-]1,N,377.3

N#CCN=[N+]=[N-]

ion formed,atom,deprotonation enthalpy (kcal/mol)
N#C[CH-]N=[N+]=[N-],C,356.8